Geometry of N#Cc1ccc(C=C=CCB(O)O)cc1, C11H10BNO2, calculated (isolated molecules, Å, at the energy minimum):

Rotational constants (GHz): 1.192, 0.261, 0.223

25
C11H10BNO2
N 4.8641 1.4602 2.9896
O -1.9790 1.8031 -0.1207
C 1.7251 0.3713 1.8739
H -3.0377 -1.6975 -0.1354
C 2.5019 -1.0919 -0.3602
C -2.4197 -1.1164 -0.8129
C 3.0774 0.2749 1.5338
H -2.5816 0.1156 -2.5492
B -3.0490 1.3895 -0.8570
C -1.1414 -1.3913 -0.8564
H 1.4335 0.9335 2.7487
H 2.8032 -1.6605 -1.2293
H 4.5116 -0.5423 0.1635
C 0.7737 -0.2623 1.0942
C 1.1457 -0.9898 -0.0421
C 0.1490 -1.6391 -0.9069
C 3.4645 -0.4655 0.4167
O -4.1076 2.2298 -0.9973
H -4.1209 -0.2846 -1.8138
C -3.0904 -0.0136 -1.5902
H -0.2697 -0.2154 1.3793
C 4.0659 0.9306 2.3384
H 0.5233 -2.3514 -1.6341
H -1.2819 1.1446 -0.0786
H -3.9600 3.0685 -0.5542